Conformers, calculated (gas phase, atoms numbered as in the SMILES, hydrogens last, ±0.4 kJ/mol):

C(=C/C1CCCCCC1)/c1cccc2ccccc12:

conformer	shape	ΔE (kJ/mol)
1	C1-C2-C3-C4 -123°; C2-C1-C10-C11 -112°	0.00
2	C1-C2-C3-C4 -121°; C2-C1-C10-C11 -55°	0.43
3	C1-C2-C3-C4 -114°; C2-C1-C10-C11 113°	0.94
4	C1-C2-C3-C4 113°; C2-C1-C10-C11 -53°	1.57
5	C1-C2-C3-C4 -122°; C2-C1-C10-C11 60°	1.97

CSC=C=CCNC(C)=O:

conformer	shape	ΔE (kJ/mol)
1	C1-S2-C3-C4 -4°; C4-C5-C6-N7 -4°; C5-C6-N7-C8 80°; C6-N7-C8-C9 -166°	0.00
2	C1-S2-C3-C4 -1°; C4-C5-C6-N7 -127°; C5-C6-N7-C8 82°; C6-N7-C8-C9 -178°	8.53
3	C1-S2-C3-C4 0°; C4-C5-C6-N7 120°; C5-C6-N7-C8 81°; C6-N7-C8-C9 -175°	10.65
4	C1-S2-C3-C4 0°; C4-C5-C6-N7 -122°; C5-C6-N7-C8 -81°; C6-N7-C8-C9 177°	10.69
5	C1-S2-C3-C4 -1°; C4-C5-C6-N7 118°; C5-C6-N7-C8 77°; C6-N7-C8-C9 -174°	11.64

COC(=O)c1cccc(NCC(C)=O)c1:

conformer	shape	ΔE (kJ/mol)
1	C1-O2-C3-O4 0°; O2-C3-C5-C6 1°; C8-C9-N10-C11 161°; C9-N10-C11-C12 -159°; N10-C11-C12-C13 -170°	0.00
2	C1-O2-C3-O4 0°; O2-C3-C5-C6 179°; C8-C9-N10-C11 -161°; C9-N10-C11-C12 159°; N10-C11-C12-C13 170°	2.07
3	C1-O2-C3-O4 0°; O2-C3-C5-C6 1°; C8-C9-N10-C11 21°; C9-N10-C11-C12 160°; N10-C11-C12-C13 171°	2.87
4	C1-O2-C3-O4 0°; O2-C3-C5-C6 179°; C8-C9-N10-C11 -21°; C9-N10-C11-C12 -160°; N10-C11-C12-C13 -170°	3.02

COC(=O)/C=C/C=C/C=C\c1ccc(C#N)cc1:

conformer	shape	ΔE (kJ/mol)
1	C1-O2-C3-O4 0°; O2-C3-C5-C6 179°; C5-C6-C7-C8 -179°; C7-C8-C9-C10 -175°; C9-C10-C11-C12 -143°	0.00
2	C1-O2-C3-O4 0°; O2-C3-C5-C6 -1°; C5-C6-C7-C8 180°; C7-C8-C9-C10 -177°; C9-C10-C11-C12 41°	2.61
3	C1-O2-C3-O4 0°; O2-C3-C5-C6 179°; C5-C6-C7-C8 -179°; C7-C8-C9-C10 -37°; C9-C10-C11-C12 -44°	15.78

COC(=O)/C=C/C=C\C=C/c1ccc(C#N)cc1:

conformer	shape	ΔE (kJ/mol)
1	C1-O2-C3-O4 0°; O2-C3-C5-C6 180°; C5-C6-C7-C8 179°; C7-C8-C9-C10 174°; C9-C10-C11-C12 142°	0.00
2	C1-O2-C3-O4 0°; O2-C3-C5-C6 0°; C5-C6-C7-C8 -179°; C7-C8-C9-C10 -174°; C9-C10-C11-C12 -141°	3.22
3	C1-O2-C3-O4 -1°; O2-C3-C5-C6 -176°; C5-C6-C7-C8 -163°; C7-C8-C9-C10 47°; C9-C10-C11-C12 -132°	6.85
4	C1-O2-C3-O4 0°; O2-C3-C5-C6 179°; C5-C6-C7-C8 -36°; C7-C8-C9-C10 168°; C9-C10-C11-C12 -35°	11.32
5	C1-O2-C3-O4 -2°; O2-C3-C5-C6 2°; C5-C6-C7-C8 169°; C7-C8-C9-C10 -46°; C9-C10-C11-C12 -36°	12.09

CC(C)C[C@H](O)[C@H](O)C(=O)O:

conformer	shape	ΔE (kJ/mol)
1	C1-C2-C4-C5 178°; C2-C4-C5-O6 -86°; C4-C5-O6-H22 59°; C4-C5-C7-O8 -54°; C5-C7-O8-H24 -132°; hydrogen bond O8-H···O10 1.98 Å; hydrogen bond O11-H···O6 1.77 Å	0.00
2	C1-C2-C4-C5 -59°; C2-C4-C5-O6 -60°; C4-C5-O6-H22 50°; C4-C5-C7-O8 66°; C5-C7-O8-H24 41°; hydrogen bond O8-H···O6 2.17 Å; hydrogen bond O11-H···O8 1.90 Å	1.37
3	C1-C2-C4-C5 -144°; C2-C4-C5-O6 59°; C4-C5-O6-H22 62°; C4-C5-C7-O8 -53°; C5-C7-O8-H24 -132°; hydrogen bond O8-H···O10 1.98 Å; hydrogen bond O11-H···O6 1.78 Å	4.41
4	C1-C2-C4-C5 180°; C2-C4-C5-O6 -88°; C4-C5-O6-H22 49°; C4-C5-C7-O8 63°; C5-C7-O8-H24 43°; hydrogen bond O8-H···O6 2.19 Å; hydrogen bond O11-H···O8 1.90 Å	5.83
5	C1-C2-C4-C5 -60°; C2-C4-C5-O6 -59°; C4-C5-O6-H22 -61°; C4-C5-C7-O8 174°; C5-C7-O8-H24 -35°; hydrogen bond O8-H···O6 2.15 Å	6.27